Tautomers (computed, isolated molecules, 298.15 K, from a machine-learned potential, ±1.7 kJ/mol)

| tautomer A | tautomer B | ΔH (A to B) (kJ/mol) | ΔG (A to B) (kJ/mol) |
| --- | --- | --- | --- |
| COC(=N)CC=C(C)O | COC(=N)CCC(C)=O | -36 | -41 |
| C=C(O)CCC(=N)OC | COC(=N)CCC(C)=O | -43 | -49 |